Computed geometry of CC(C)(C)Cc1cccc(C(F)F)c1, C12H16F2 (gas phase, Å, at the energy minimum)

30
CC(C)(C)Cc1cccc(C(F)F)c1 C12H16F2
H -1.49 1.32 0.54
C 1.16 -1.71 2.70
H -0.48 -2.22 0.67
H 3.11 -1.19 0.87
C -1.23 0.97 -2.82
H 1.16 1.21 0.86
H 2.14 -1.57 3.15
C -0.37 -1.14 0.84
H -1.44 1.52 -3.73
C -2.18 2.90 -1.52
H 0.47 0.93 2.46
C -0.41 -0.98 -1.68
H -0.45 -0.76 -3.81
H 0.41 -1.42 3.43
C -0.68 -0.30 -2.86
H 1.04 -2.78 2.49
H 2.21 0.75 2.21
H 2.08 -0.74 -0.49
C 1.04 -0.89 1.42
C 1.23 0.59 1.75
F -1.78 3.57 -0.41
H 0.02 -1.98 -1.73
C -1.26 0.86 -0.41
F -1.84 3.65 -2.60
H -3.27 2.85 -1.49
H -1.10 -0.86 1.60
C -1.52 1.55 -1.59
H 2.01 -2.38 0.17
C 2.12 -1.33 0.43
C -0.69 -0.41 -0.44

Rotational constants (GHz): 1.235, 0.375, 0.317